Distorted molecules, calculated positions (nm) and forces (kJ/mol/nm, ±9). Atoms in the order of the SMILES, hydrogens last

[SiH3][C@@H]1CC[C@H]1CCl

Energy above the relaxed shape: 409.7 kJ/mol

atom	x (nm)	y (nm)	z (nm)	Fx (kJ/mol/nm)	Fy (kJ/mol/nm)	Fz (kJ/mol/nm)
Si1	-0.0083	0.0871	0.2058	703	-698	1359
C2	0.0490	0.0553	0.0126	-13762	-624	5534
C3	-0.0593	0.1259	-0.0745	5224	5122	-3089
C4	-0.0561	0.0092	-0.1625	-3991	-2042	-1932
C5	-0.0331	-0.0679	-0.0279	5719	-3021	-3697
C6	0.0699	-0.1820	-0.0592	2578	3241	2474
Cl7	0.1330	-0.2431	0.0946	-87	-711	1072
H8	-0.1549	0.0386	0.2398	1198	547	-747
H9	0.0060	0.2350	0.2527	-148	-1033	-481
H10	0.0764	-0.0034	0.3150	-858	1176	-1454
H11	0.1367	0.0806	0.0125	9267	1618	-1125
H12	-0.0093	0.2205	-0.1303	-1149	-1463	1134
H13	-0.1505	0.1646	-0.0432	-1551	-72	1245
H14	-0.1636	-0.0104	-0.2165	2619	189	765
H15	0.0326	0.0057	-0.2369	-1494	-122	1417
H16	-0.1089	-0.1198	0.0285	-555	894	317
H17	0.0293	-0.2556	-0.1086	-2163	-3936	-2397
H18	0.1720	-0.1634	-0.1026	-1550	931	-394

CC1=C[C@@H]1C1CC1

Energy above the relaxed shape: 84.3 kJ/mol

atom	x (nm)	y (nm)	z (nm)	Fx (kJ/mol/nm)	Fy (kJ/mol/nm)	Fz (kJ/mol/nm)
C1	0.0009	-0.0683	0.2191	1492	-2353	-781
C2	-0.0389	-0.1046	0.0798	-1017	-2081	-2560
C3	-0.0539	-0.1901	-0.0252	555	2076	3197
C4	-0.1068	-0.0535	-0.0486	5765	724	297
C5	-0.0238	0.0511	-0.1283	-2036	-2966	-2090
C6	0.1190	0.0756	-0.1057	925	426	-741
C7	0.0156	0.1770	-0.0740	180	918	1262
H8	0.0478	-0.1606	0.2715	-885	1524	-706
H9	0.0780	0.0070	0.2101	53	350	343
H10	-0.0845	-0.0331	0.2704	-684	452	754
H11	-0.0413	-0.2892	-0.0592	94	-593	-421
H12	-0.2039	-0.0366	-0.0518	-4315	720	-43
H13	-0.0482	0.0482	-0.2355	-133	256	404
H14	0.1927	0.0913	-0.1855	-721	-23	157
H15	0.1608	0.0301	-0.0232	819	-982	1543
H16	-0.0085	0.1985	0.0275	41	-115	686
H17	0.0109	0.2614	-0.1323	-134	1668	-1301